# Calculated conformers (gas phase, atoms numbered as in the SMILES, hydrogens last, machine-learned potential, ±0.1 kcal/mol)

## CO[C@H]1CCN(CCC2(C(=O)O)CCCCC2)C1

| conformer | shape | relative energy (kcal/mol) |
| --- | --- | --- |
| 1 | C1-O2-C3-C4 168°; C5-N6-C7-C8 78°; N6-C7-C8-C9 61°; C7-C8-C9-C10 -60°; C8-C9-C10-O11 -68°; C8 on C9 equatorial; C10 on C9 axial; hydrogen bond O12-H···O2 2.02 Å | 0.00 |
| 2 | C1-O2-C3-C4 175°; C5-N6-C7-C8 -167°; N6-C7-C8-C9 62°; C7-C8-C9-C10 -67°; C8-C9-C10-O11 -60°; C8 on C9 equatorial; C10 on C9 axial | 1.91 |
| 3 | C1-O2-C3-C4 71°; C5-N6-C7-C8 175°; N6-C7-C8-C9 -175°; C7-C8-C9-C10 64°; C8-C9-C10-O11 83°; C8 on C9 equatorial; C10 on C9 axial | 4.11 |
| 4 | C1-O2-C3-C4 77°; C5-N6-C7-C8 -72°; N6-C7-C8-C9 175°; C7-C8-C9-C10 174°; C8-C9-C10-O11 94°; C8 on C9 equatorial; C10 on C9 axial | 4.23 |
| 5 | C1-O2-C3-C4 167°; C5-N6-C7-C8 168°; N6-C7-C8-C9 171°; C7-C8-C9-C10 169°; C8-C9-C10-O11 -101°; C8 on C9 equatorial; C10 on C9 axial | 4.78 |

## NC(=O)CC(=O)Br

| conformer | shape | relative energy (kcal/mol) |
| --- | --- | --- |
| 1 | H8-N1-C2-O3 175°; N1-C2-C4-C5 8°; C2-C4-C5-O6 -3°; hydrogen bond N1-H···O6 2.02 Å | 0.00 |
| 2 | H8-N1-C2-O3 4°; N1-C2-C4-C5 60°; C2-C4-C5-O6 92° | 1.49 |

## CC1(NNC(F)F)CCCCC1

| conformer | shape | relative energy (kcal/mol) |
| --- | --- | --- |
| 1 | C1-C2-N3-N4 -57°; C2-N3-N4-C5 -154°; N3-N4-C5-F6 -67°; C1 on C2 equatorial; N3 on C2 axial | 0.00 |
| 2 | C1-C2-N3-N4 69°; C2-N3-N4-C5 -151°; N3-N4-C5-F6 -68°; C1 on C2 equatorial; N3 on C2 axial | 0.34 |
| 3 | C1-C2-N3-N4 -64°; C2-N3-N4-C5 -102°; N3-N4-C5-F6 -54°; C1 on C2 equatorial; N3 on C2 axial | 2.04 |
| 4 | C1-C2-N3-N4 -55°; C2-N3-N4-C5 -146°; N3-N4-C5-F6 65°; C1 on C2 axial; N3 on C2 equatorial | 2.81 |
| 5 | C1-C2-N3-N4 -177°; C2-N3-N4-C5 -153°; N3-N4-C5-F6 -67°; C1 on C2 equatorial; N3 on C2 axial | 4.26 |